Calculated interaction energies (isolated molecules, molecules kept rigid in the shapes that they have in contact, zero with the same shapes far apart, ±0.1 kcal/mol):

O=CCCCCl and ethanol, CCO, Cl···H:

distance (Å): interaction energy (kcal/mol)
2.14: -2.3
2.34: -4.6
2.54: -5.1
2.74: -4.8
2.94: -4.3
3.24: -3.3
3.54: -2.5
4.04: -1.6
4.54: -1.0
5.54: -0.5
6.54: -0.3
8.54: -0.1

O=[N+]([O-])/C=C/Cl and acetonitrile, CC#N, O···C:

2.73: -3.1
2.93: -5.0
3.13: -5.4
3.33: -5.2
3.53: -4.6
3.83: -3.7
4.13: -2.9
4.63: -2.0
5.13: -1.3
6.13: -0.7
7.13: -0.4
9.13: -0.2

C1=CCNC=C1 and benzene, c1ccccc1, C···C:

3.21: -2.4
3.41: -4.4
3.61: -4.9
3.81: -4.6
4.01: -4.1
4.31: -3.2
4.61: -2.4
5.11: -1.5
5.61: -0.9
6.61: -0.4
7.61: -0.2
9.61: -0.1

CC(=O)SCO and hydrogen sulfide, S, S···S:

3.35: -2.2
3.55: -3.5
3.75: -3.8
3.95: -3.6
4.15: -3.2
4.45: -2.5
4.75: -1.9
5.25: -1.2
5.75: -0.7
6.75: -0.3
7.75: -0.1
9.75: -0.1

C=NCCOC and methane, C, C···C:

3.32: -0.5
3.52: -1.4
3.72: -1.6
3.92: -1.5
4.12: -1.3
4.42: -1.0
4.72: -0.7
5.22: -0.4
5.72: -0.2
6.72: -0.1
7.72: 0.0
9.72: 0.0

C/C=C/C#N and phenol, Oc1ccccc1, N···H:

1.73: -4.8
1.93: -8.3
2.13: -9.0
2.33: -8.6
2.53: -7.7
2.83: -6.1
3.13: -4.8
3.63: -3.1
4.13: -2.1
5.13: -1.0
6.13: -0.5
8.13: -0.2